## Enthalpies of isomers (computed, gas phase, 298.15 K, ±0.4 kcal/mol)

### C8H14O

isomer                      relative enthalpy (kcal/mol)
C[C@@H]1CCC(=O)[C@H](C)C1   0.0
CC[C@@H]1CCCCC1=O           2.5
O[C@@H]1CCC[C@H]2CC[C@H]21  23.8
CO[C@@H]1C[C@H]2CCC[C@H]21  34.7

### C6H11NO2S

isomer                  relative enthalpy (kcal/mol)
COC(=O)N1CC[C@@H](S)C1  0.0
COC(=O)[C@@H]1CCN(S)C1  17.5